A relaxed molecule: calculated positions (Å); atoms in the order of the SMILES, hydrogens last

23
C7H13FNP
C 4.530 -1.515 0.143
C 3.272 -1.930 0.030
C 2.122 -1.317 0.765
F 2.597 -0.295 1.597
N 1.148 -0.837 -0.137
C -0.094 -0.449 0.343
C -0.941 0.392 -0.266
P -2.553 0.742 0.457
C -3.634 0.445 -1.001
C -2.530 2.580 0.396
H 5.321 -1.990 -0.419
H 4.789 -0.698 0.799
H 3.008 -2.753 -0.623
H 1.648 -2.036 1.435
H 1.512 -0.296 -0.904
H -0.371 -0.920 1.279
H -0.646 0.868 -1.199
H -3.264 0.959 -1.891
H -3.686 -0.623 -1.205
H -4.640 0.802 -0.782
H -1.819 2.959 1.128
H -2.251 2.949 -0.592
H -3.519 2.963 0.648

Bonds of each atom but hydrogen, with their lengths:
C1: C2 1.329, H11 1.080, H12 1.079
C2: C1 1.329, C3 1.496, H13 1.083
C3: C2 1.496, F4 1.401, N5 1.412, H14 1.091
F4: C3 1.401
N5: C3 1.412, C6 1.387, H15 1.007
C6: N5 1.387, C7 1.340, H16 1.084
C7: C6 1.340, P8 1.801, H17 1.088
P8: C7 1.801, C9 1.839, C10 1.839
C9: P8 1.839, H18 1.092, H19 1.089, H20 1.090
C10: P8 1.839, H21 1.089, H22 1.091, H23 1.090

Double bonds: C1=C2, C6=C7

SMILES: C=C[C@@H](F)N/C=C/P(C)C